Conformers (computed, isolated molecules, atoms numbered as in the SMILES, hydrogens last, machine-learned potential, ±0.1 kcal/mol):

CO/C(COC(C)=O)=N\Cc1ccc(C#N)cc1:

{"conformer": "1", "shape": "C1-O2-C3-C4 18°; O2-C3-C4-O5 178°; C3-C4-O5-C6 74°; C4-O5-C6-C7 -170°; C3-N9-C10-C11 136°", "relative_energy_kcal_per_mol": 0.00}
{"conformer": "2", "shape": "C1-O2-C3-C4 -12°; O2-C3-C4-O5 180°; C3-C4-O5-C6 -74°; C4-O5-C6-C7 171°; C3-N9-C10-C11 -77°", "relative_energy_kcal_per_mol": 0.06}
{"conformer": "3", "shape": "C1-O2-C3-C4 8°; O2-C3-C4-O5 -176°; C3-C4-O5-C6 76°; C4-O5-C6-C7 -171°; C3-N9-C10-C11 -179°", "relative_energy_kcal_per_mol": 0.48}
{"conformer": "4", "shape": "C1-O2-C3-C4 -9°; O2-C3-C4-O5 -67°; C3-C4-O5-C6 178°; C4-O5-C6-C7 178°; C3-N9-C10-C11 -177°", "relative_energy_kcal_per_mol": 0.60}

CC(=O)C[C@H]1C(=O)N[C@H]1C(C)C:

{"conformer": "1", "shape": "C1-C2-C4-C5 174°; C2-C4-C5-C6 163°; N8-C9-C10-C11 -59°", "relative_energy_kcal_per_mol": 0.00}
{"conformer": "2", "shape": "C1-C2-C4-C5 -179°; C2-C4-C5-C6 163°; N8-C9-C10-C11 -59°", "relative_energy_kcal_per_mol": 0.05}
{"conformer": "3", "shape": "C1-C2-C4-C5 -104°; C2-C4-C5-C6 80°; N8-C9-C10-C11 -57°", "relative_energy_kcal_per_mol": 0.70}
{"conformer": "4", "shape": "C1-C2-C4-C5 -173°; C2-C4-C5-C6 180°; N8-C9-C10-C11 32°", "relative_energy_kcal_per_mol": 1.67}

CP(C)/C=C\OC(F)(F)F:

{"conformer": "1", "shape": "C1-P2-C4-C5 -164°; C4-C5-O6-C7 -168°; C5-O6-C7-F8 -179°", "relative_energy_kcal_per_mol": 0.00}
{"conformer": "2", "shape": "C1-P2-C4-C5 -57°; C4-C5-O6-C7 173°; C5-O6-C7-F8 180°", "relative_energy_kcal_per_mol": 0.02}
{"conformer": "3", "shape": "C1-P2-C4-C5 -52°; C4-C5-O6-C7 -179°; C5-O6-C7-F8 -61°", "relative_energy_kcal_per_mol": 1.50}
{"conformer": "4", "shape": "C1-P2-C4-C5 -50°; C4-C5-O6-C7 172°; C5-O6-C7-F8 60°", "relative_energy_kcal_per_mol": 1.53}
{"conformer": "5", "shape": "C1-P2-C4-C5 -156°; C4-C5-O6-C7 -1°; C5-O6-C7-F8 -175°", "relative_energy_kcal_per_mol": 5.27}

O=C(O)/C=C/C=N\c1cccs1:

{"conformer": "1", "shape": "O1-C2-O3-H13 0°; O1-C2-C4-C5 -3°; C4-C5-C6-N7 -173°; C6-N7-C8-C9 43°", "relative_energy_kcal_per_mol": 0.00}
{"conformer": "2", "shape": "O1-C2-O3-H13 0°; O1-C2-C4-C5 -178°; C4-C5-C6-N7 174°; C6-N7-C8-C9 -45°", "relative_energy_kcal_per_mol": 0.26}
{"conformer": "3", "shape": "O1-C2-O3-H13 0°; O1-C2-C4-C5 -2°; C4-C5-C6-N7 -39°; C6-N7-C8-C9 -58°", "relative_energy_kcal_per_mol": 4.60}
{"conformer": "4", "shape": "O1-C2-O3-H13 0°; O1-C2-C4-C5 177°; C4-C5-C6-N7 -39°; C6-N7-C8-C9 -57°", "relative_energy_kcal_per_mol": 5.16}

O=C(O)/C=C\C=N/c1cccs1:

{"conformer": "1", "shape": "O1-C2-O3-H13 0°; O1-C2-C4-C5 -8°; C4-C5-C6-N7 165°; C6-N7-C8-C9 -44°", "relative_energy_kcal_per_mol": 0.00}
{"conformer": "2", "shape": "O1-C2-O3-H13 0°; O1-C2-C4-C5 -176°; C4-C5-C6-N7 -163°; C6-N7-C8-C9 -159°", "relative_energy_kcal_per_mol": 1.48}

O=C(O)/C=C\C=N\c1cccs1:

{"conformer": "1", "shape": "O1-C2-O3-H13 0°; O1-C2-C4-C5 1°; C4-C5-C6-N7 -177°; C6-N7-C8-C9 -17°", "relative_energy_kcal_per_mol": 0.00}
{"conformer": "2", "shape": "O1-C2-O3-H13 0°; O1-C2-C4-C5 179°; C4-C5-C6-N7 178°; C6-N7-C8-C9 22°", "relative_energy_kcal_per_mol": 1.64}
{"conformer": "3", "shape": "O1-C2-O3-H13 180°; O1-C2-C4-C5 178°; C4-C5-C6-N7 2°; C6-N7-C8-C9 23°; hydrogen bond O3-H···N7 1.68 Å", "relative_energy_kcal_per_mol": 3.26}
{"conformer": "4", "shape": "O1-C2-O3-H13 0°; O1-C2-C4-C5 -1°; C4-C5-C6-N7 -180°; C6-N7-C8-C9 93°", "relative_energy_kcal_per_mol": 3.96}
{"conformer": "5", "shape": "O1-C2-O3-H13 -179°; O1-C2-C4-C5 5°; C4-C5-C6-N7 -177°; C6-N7-C8-C9 -14°", "relative_energy_kcal_per_mol": 5.36}